Bond lengths and angles of C[Si](C)(C)[C@]12CCCCCC[C@H]1OCC2 (calculated, isolated molecules, atoms numbered as in the SMILES, hydrogens last):

bond	length (Å)
C1-Si2	1.874
Si2-C3	1.871
Si2-C4	1.873
Si2-C5	1.910
C5-C6	1.530
C6-C7	1.537
C7-C8	1.524
C8-C9	1.532
C9-C10	1.535
C10-C11	1.539
C11-C12	1.535
C12-O13	1.428
O13-C14	1.426
C14-C15	1.536
C12-C5	1.545
C15-C5	1.546

angle	value (degrees)
C1-Si2-C3	108.2
C1-Si2-C4	108.6
C1-Si2-C5	108.1
C3-Si2-C4	107.5
C3-Si2-C5	111.5
C4-Si2-C5	112.8
Si2-C5-C6	111.6
Si2-C5-C12	110.8
Si2-C5-C15	108.6
C6-C5-C12	113.4
C6-C5-C15	111.3
C12-C5-C15	100.6
C5-C6-C7	113.5
C6-C7-C8	113.3